# Conformers, calculated (gas phase, atoms numbered as in the SMILES, hydrogens last, from a machine-learned potential, ±0.1 kcal/mol)

## CN(C)c1cscc1-c1ccccc1

conformer: shape | relative energy (kcal/mol)
- 1: C1-N2-C4-C5 10°; C7-C8-C9-C10 -135° | 0.00
- 2: C1-N2-C4-C5 -83°; C7-C8-C9-C10 -59° | 5.29

## CN(C)c1cscc1Br

conformer: shape; relative energy (kcal/mol)
- 1: C1-N2-C4-C5 14°; 0.00
- 2: C1-N2-C4-C5 114°; 3.07

## CN(C)c1cscc1C(F)(F)F

conformer: shape | relative energy (kcal/mol)
- 1: C1-N2-C4-C5 -121°; C7-C8-C9-F10 -141° | 0.00
- 2: C1-N2-C4-C5 101°; C7-C8-C9-F10 117° | 0.35
- 3: C1-N2-C4-C5 -133°; C7-C8-C9-F10 -134° | 2.72

## CN(C)c1cscc1C=O

- 1: C1-N2-C4-C5 114°; C7-C8-C9-O10 -12° | 0.00
- 2: C1-N2-C4-C5 -7°; C7-C8-C9-O10 175° | 0.01
- 3: C1-N2-C4-C5 115°; C7-C8-C9-O10 -179° | 2.50
- 4: C1-N2-C4-C5 114°; C7-C8-C9-O10 0° | 4.17
- 5: C1-N2-C4-C5 68°; C7-C8-C9-O10 11° | 5.49

## CN(C)c1cscc1N

- 1: C1-N2-C4-C5 -111°; C7-C8-N9-H18 -149° | 0.00
- 2: C1-N2-C4-C5 -117°; C7-C8-N9-H18 -142° | 5.56

## CN(C)c1cscc1N(C)C

- 1: C1-N2-C4-C5 8°; C7-C8-N9-C10 8° | 0.00
- 2: C1-N2-C4-C5 113°; C7-C8-N9-C10 -72° | 6.20